## Vibrations (calculated, isolated molecules, harmonic)

### O=S(=O)(N[C@H]1NCN[C@@H]2CCCC[C@@H]12)c1ccco1, C12H19N3O3S

Harmonic vibrations (cm^-1): 19, 35, 48, 75, 84, 137, 158, 166, 175, 220, 271, 291, 317, 330, 346, 374, 378, 406, 440, 471, 487, 508, 534, 571, 602, 606, 618, 660, 667, 691, 739, 763, 793, 806, 849, 856, 874, 897, 898, 900, 922, 931, 944, 966, 993, 1018, 1024, 1033, 1070, 1073, 1092, 1100, 1111, 1128, 1150, 1155, 1163, 1176, 1189, 1199, 1224, 1226, 1252, 1271, 1272, 1286, 1318, 1327, 1340, 1348, 1354, 1372, 1380, 1387, 1406, 1410, 1412, 1420, 1427, 1460, 1466, 1492, 1494, 1498, 1500, 1509, 1514, 1535, 1605, 2981, 2996, 3015, 3020, 3023, 3027, 3038, 3064, 3079, 3081, 3082, 3089, 3108, 3265, 3281, 3293, 3526, 3528, 3550
Zero-point energy: 201.6 kcal/mol
Entropy at 298.15 K (vibrations below 60 cm^-1 counted as 60): 543.7 J/(mol K)
Rotational constants (GHz): 0.710, 0.225, 0.199

### COc1cccc(C(=O)CBr)c1, C9H9BrO2

Harmonic vibrations (cm^-1): 26, 60, 101, 120, 148, 162, 220, 284, 285, 363, 430, 458, 474, 513, 561, 582, 631, 694, 710, 760, 812, 887, 902, 912, 922, 993, 1012, 1066, 1082, 1105, 1140, 1183, 1184, 1214, 1234, 1273, 1313, 1323, 1369, 1463, 1475, 1493, 1507, 1516, 1529, 1639, 1647, 1735, 3028, 3098, 3114, 3164, 3193, 3195, 3208, 3216, 3230
Zero-point energy: 101.4 kcal/mol
Entropy at 298.15 K (vibrations below 60 cm^-1 counted as 60): 451.4 J/(mol K)
Rotational constants (GHz): 1.478, 0.318, 0.281

### CC(=O)C[C@H](N)C#N, C5H8N2O

Harmonic vibrations (cm^-1): 42, 92, 112, 164, 212, 267, 324, 363, 401, 469, 531, 570, 704, 766, 838, 868, 932, 978, 994, 1087, 1146, 1186, 1219, 1271, 1346, 1390, 1411, 1417, 1446, 1474, 1486, 1658, 1777, 2281, 3044, 3050, 3073, 3096, 3117, 3168, 3512, 3600
Zero-point energy: 81.3 kcal/mol
Entropy at 298.15 K (vibrations below 60 cm^-1 counted as 60): 387.7 J/(mol K)
Rotational constants (GHz): 3.150, 1.454, 1.283

### C#Cc1cccc(C=C)c1C, C11H10

Harmonic vibrations (cm^-1): 68, 105, 140, 144, 171, 222, 264, 354, 376, 415, 465, 499, 517, 549, 599, 619, 658, 670, 692, 741, 817, 825, 883, 933, 937, 992, 1019, 1042, 1057, 1073, 1105, 1186, 1215, 1251, 1287, 1311, 1335, 1417, 1447, 1479, 1489, 1501, 1510, 1624, 1631, 1678, 2160, 3038, 3102, 3150, 3151, 3170, 3185, 3197, 3210, 3244, 3462
Zero-point energy: 106.3 kcal/mol
Entropy at 298.15 K (vibrations below 60 cm^-1 counted as 60): 415.9 J/(mol K)
Rotational constants (GHz): 2.102, 0.833, 0.604

### COC(=O)NC(=S)NCCO, C5H10N2O3S

Harmonic vibrations (cm^-1): 38, 80, 93, 116, 136, 143, 165, 187, 248, 307, 343, 357, 394, 404, 541, 591, 625, 640, 711, 739, 793, 799, 882, 947, 982, 1065, 1085, 1130, 1150, 1190, 1211, 1229, 1258, 1291, 1308, 1378, 1391, 1429, 1456, 1477, 1489, 1499, 1510, 1523, 1562, 1613, 1779, 3006, 3064, 3072, 3073, 3124, 3159, 3190, 3491, 3628, 3725
Zero-point energy: 105.5 kcal/mol
Entropy at 298.15 K (vibrations below 60 cm^-1 counted as 60): 457.2 J/(mol K)
Rotational constants (GHz): 1.694, 0.503, 0.428